## Calculated bond lengths and angles (gas phase, atoms numbered as in the SMILES, hydrogens last)

### C[S@](=O)[C@@H](O)C(=O)Cc1ccc(C(F)(F)F)cc1

| bond | length (Å) |
| --- | --- |
| C1-S2 | 1.796 |
| S2=O3 | 1.486 |
| S2-C4 | 1.866 |
| C4-O5 | 1.385 |
| C4-C6 | 1.516 |
| C6=O7 | 1.215 |
| C6-C8 | 1.504 |
| C8-C9 | 1.510 |
| C9:C10 | 1.393 |
| C10:C11 | 1.390 |
| C11:C12 | 1.389 |
| C12-C13 | 1.500 |
| C13-F14 | 1.338 |
| C13-F15 | 1.342 |
| C13-F16 | 1.336 |
| C12:C17 | 1.391 |
| C17:C18 | 1.388 |
| C18:C9 | 1.395 |
| C1-H19 | 1.088 |
| C1-H20 | 1.087 |
| C1-H21 | 1.088 |
| C4-H22 | 1.091 |
| O5-H23 | 0.971 |
| C8-H24 | 1.093 |
| C8-H25 | 1.088 |
| C10-H26 | 1.082 |
| C11-H27 | 1.080 |
| C17-H28 | 1.080 |
| C18-H29 | 1.083 |

| angle | value (degrees) |
| --- | --- |
| C1-S2-O3 | 107.1 |
| C1-S2-C4 | 97.3 |
| O3-S2-C4 | 108.2 |
| S2-C4-O5 | 107.4 |
| S2-C4-C6 | 111.2 |
| O5-C4-C6 | 111.2 |
| C4-C6-O7 | 117.6 |
| C4-C6-C8 | 118.9 |
| O7-C6-C8 | 123.5 |
| C6-C8-C9 | 111.7 |
| C8-C9-C10 | 120.7 |
| C8-C9-C18 | 119.9 |
| C10-C9-C18 | 119.4 |
| C9-C10-C11 | 120.3 |

### C[S@](=O)[C@@H](O)C(=O)Cc1ccc(N)cc1

| bond | length (Å) |
| --- | --- |
| C1-S2 | 1.797 |
| S2=O3 | 1.486 |
| S2-C4 | 1.864 |
| C4-O5 | 1.386 |
| C4-C6 | 1.517 |
| C6=O7 | 1.216 |
| C6-C8 | 1.502 |
| C8-C9 | 1.511 |
| C9:C10 | 1.394 |
| C10:C11 | 1.389 |
| C11:C12 | 1.396 |
| C12-N13 | 1.396 |
| C12:C14 | 1.397 |
| C14:C15 | 1.388 |
| C15:C9 | 1.394 |
| C1-H16 | 1.088 |
| C1-H17 | 1.088 |
| C1-H18 | 1.087 |
| C4-H19 | 1.091 |
| O5-H20 | 0.971 |
| C8-H21 | 1.093 |
| C8-H22 | 1.089 |
| C10-H23 | 1.083 |
| C11-H24 | 1.082 |
| N13-H25 | 1.006 |
| N13-H26 | 1.006 |
| C14-H27 | 1.082 |
| C15-H28 | 1.083 |

| angle | value (degrees) |
| --- | --- |
| C1-S2-O3 | 107.1 |
| C1-S2-C4 | 97.3 |
| O3-S2-C4 | 108.4 |
| S2-C4-O5 | 107.2 |
| S2-C4-C6 | 111.2 |
| O5-C4-C6 | 111.1 |
| C4-C6-O7 | 117.4 |
| C4-C6-C8 | 118.8 |
| O7-C6-C8 | 123.8 |
| C6-C8-C9 | 111.2 |
| C8-C9-C10 | 121.1 |
| C8-C9-C15 | 120.4 |
| C10-C9-C15 | 118.4 |
| C9-C10-C11 | 120.8 |

### C[S@](=O)[C@H](O)C(=O)Cc1ccco1

| bond | length (Å) |
| --- | --- |
| C1-S2 | 1.793 |
| S2=O3 | 1.486 |
| S2-C4 | 1.862 |
| C4-O5 | 1.385 |
| C4-C6 | 1.521 |
| C6=O7 | 1.212 |
| C6-C8 | 1.509 |
| C8-C9 | 1.485 |
| C9:C10 | 1.356 |
| C10:C11 | 1.433 |
| C11:C12 | 1.354 |
| C12:O13 | 1.361 |
| O13:C9 | 1.365 |
| C1-H14 | 1.087 |
| C1-H15 | 1.089 |
| C1-H16 | 1.087 |
| C4-H17 | 1.092 |
| O5-H18 | 0.971 |
| C8-H19 | 1.089 |
| C8-H20 | 1.092 |
| C10-H21 | 1.076 |
| C11-H22 | 1.075 |
| C12-H23 | 1.074 |

| angle | value (degrees) |
| --- | --- |
| C1-S2-O3 | 106.7 |
| C1-S2-C4 | 94.0 |
| O3-S2-C4 | 108.0 |
| S2-C4-O5 | 107.6 |
| S2-C4-C6 | 108.2 |
| O5-C4-C6 | 111.0 |
| C4-C6-O7 | 117.7 |
| C4-C6-C8 | 118.8 |
| O7-C6-C8 | 123.5 |
| C6-C8-C9 | 112.4 |
| C8-C9-C10 | 133.3 |
| C8-C9-O13 | 116.2 |
| C10-C9-O13 | 110.4 |
| C9-C10-C11 | 106.2 |

### C[S@](=O)CC(=O)[C@H](O)C(=O)O

| bond | length (Å) |
| --- | --- |
| C1-S2 | 1.793 |
| S2=O3 | 1.482 |
| S2-C4 | 1.834 |
| C4-C5 | 1.495 |
| C5=O6 | 1.215 |
| C5-C7 | 1.521 |
| C7-O8 | 1.402 |
| C7-C9 | 1.536 |
| C9=O10 | 1.200 |
| C9-O11 | 1.329 |
| C1-H12 | 1.089 |
| C1-H13 | 1.087 |
| C1-H14 | 1.087 |
| C4-H15 | 1.088 |
| C4-H16 | 1.088 |
| C7-H17 | 1.096 |
| O8-H18 | 0.970 |
| O11-H19 | 0.973 |

| angle | value (degrees) |
| --- | --- |
| C1-S2-O3 | 106.8 |
| C1-S2-C4 | 97.7 |
| O3-S2-C4 | 107.1 |
| S2-C4-C5 | 110.1 |
| C4-C5-O6 | 123.0 |
| C4-C5-C7 | 118.3 |
| O6-C5-C7 | 118.6 |
| C5-C7-O8 | 109.8 |
| C5-C7-C9 | 110.9 |
| O8-C7-C9 | 110.4 |
| C7-C9-O10 | 122.9 |
| C7-C9-O11 | 113.7 |
| O10-C9-O11 | 123.4 |

### C[S@](=O)CC(=O)[C@@H](O)C(=O)O

| bond | length (Å) |
| --- | --- |
| C1-S2 | 1.793 |
| S2=O3 | 1.481 |
| S2-C4 | 1.831 |
| C4-C5 | 1.499 |
| C5=O6 | 1.212 |
| C5-C7 | 1.523 |
| C7-O8 | 1.402 |
| C7-C9 | 1.536 |
| C9=O10 | 1.200 |
| C9-O11 | 1.328 |
| C1-H12 | 1.087 |
| C1-H13 | 1.088 |
| C1-H14 | 1.089 |
| C4-H15 | 1.089 |
| C4-H16 | 1.088 |
| C7-H17 | 1.095 |
| O8-H18 | 0.970 |
| O11-H19 | 0.973 |

| angle | value (degrees) |
| --- | --- |
| C1-S2-O3 | 106.9 |
| C1-S2-C4 | 95.1 |
| O3-S2-C4 | 106.4 |
| S2-C4-C5 | 107.7 |
| C4-C5-O6 | 123.0 |
| C4-C5-C7 | 118.1 |
| O6-C5-C7 | 118.8 |
| C5-C7-O8 | 109.7 |
| C5-C7-C9 | 110.8 |
| O8-C7-C9 | 110.4 |
| C7-C9-O10 | 123.0 |
| C7-C9-O11 | 113.7 |
| O10-C9-O11 | 123.3 |

### C[S@](=O)CC(=O)[C@@H](O)c1ccc(Cl)cc1

| bond | length (Å) |
| --- | --- |
| C1-S2 | 1.789 |
| S2=O3 | 1.494 |
| S2-C4 | 1.823 |
| C4-C5 | 1.515 |
| C5=O6 | 1.210 |
| C5-C7 | 1.529 |
| C7-O8 | 1.401 |
| C7-C9 | 1.514 |
| C9:C10 | 1.391 |
| C10:C11 | 1.392 |
| C11:C12 | 1.386 |
| C12-Cl13 | 1.732 |
| C12:C14 | 1.390 |
| C14:C15 | 1.387 |
| C15:C9 | 1.395 |
| C1-H16 | 1.089 |
| C1-H17 | 1.087 |
| C1-H18 | 1.087 |
| C4-H19 | 1.088 |
| C4-H20 | 1.088 |
| C7-H21 | 1.094 |
| O8-H22 | 0.973 |
| C10-H23 | 1.079 |
| C11-H24 | 1.080 |
| C14-H25 | 1.080 |
| C15-H26 | 1.082 |

| angle | value (degrees) |
| --- | --- |
| C1-S2-O3 | 106.0 |
| C1-S2-C4 | 97.9 |
| O3-S2-C4 | 106.4 |
| S2-C4-C5 | 109.7 |
| C4-C5-O6 | 121.3 |
| C4-C5-C7 | 117.0 |
| O6-C5-C7 | 121.7 |
| C5-C7-O8 | 112.3 |
| C5-C7-C9 | 107.4 |
| O8-C7-C9 | 109.5 |
| C7-C9-C10 | 120.8 |
| C7-C9-C15 | 119.7 |
| C10-C9-C15 | 119.5 |
| C9-C10-C11 | 120.3 |